# Calculated bond lengths and angles (gas phase, atoms numbered as in the SMILES, hydrogens last)

## C[Si](C)(C)c1cc(S[C@H]2CCC[C@@H]3NCS[C@H](B(O)O)[C@H]32)cs1

bond	length (Å)
C1-Si2	1.866
Si2-C3	1.865
Si2-C4	1.864
Si2-C5	1.867
C5:C6	1.373
C6:C7	1.427
C7-S8	1.757
S8-C9	1.838
C9-C10	1.524
C10-C11	1.523
C11-C12	1.522
C12-C13	1.525
C13-N14	1.470
N14-C15	1.457
C15-S16	1.794
S16-C17	1.822
C17-B18	1.585
B18-O19	1.357
B18-O20	1.366
C17-C21	1.552
C7:C22	1.370
C22:S23	1.708
S23:C5	1.725
C21-C9	1.537
C21-C13	1.536

angle	value (degrees)
C1-Si2-C3	109.8
C1-Si2-C4	110.5
C1-Si2-C5	108.9
C3-Si2-C4	111.2
C3-Si2-C5	109.1
C4-Si2-C5	107.3
Si2-C5-C6	127.8
Si2-C5-S23	122.6
C6-C5-S23	109.6
C5-C6-C7	113.9
C6-C7-S8	124.7
C6-C7-C22	112.0
S8-C7-C22	123.2
C7-S8-C9	98.5

## C[Si](C)(C)c1cc(SC[C@H]2CC[C@H]3CC[C@H]3C2)ncn1

bond	length (Å)
C1-Si2	1.862
Si2-C3	1.867
Si2-C4	1.862
Si2-C5	1.889
C5:C6	1.384
C6:C7	1.402
C7-S8	1.751
S8-C9	1.806
C9-C10	1.523
C10-C11	1.525
C11-C12	1.525
C12-C13	1.517
C13-C14	1.546
C14-C15	1.547
C15-C16	1.547
C16-C17	1.528
C7:N18	1.329
N18:C19	1.340
C19:N20	1.323
N20:C5	1.360
C17-C10	1.527
C16-C13	1.552

angle	value (degrees)
C1-Si2-C3	111.0
C1-Si2-C4	110.8
C1-Si2-C5	107.7
C3-Si2-C4	111.1
C3-Si2-C5	108.6
C4-Si2-C5	107.5
Si2-C5-C6	124.6
Si2-C5-N20	114.9
C6-C5-N20	120.5
C5-C6-C7	118.0
C6-C7-S8	118.1
C6-C7-N18	121.6
S8-C7-N18	120.3
C7-S8-C9	101.3